Calculated enthalpies of isomers (gas phase, 298.15 K)

**C9H13NO3Si (±3 kJ/mol)**

isomer: ΔH relative to the lowest isomer listed (kJ/mol)
COc1ccc([C@@H](N[SiH3])C(=O)O)cc1: 0
Nc1ccc(COC(=O)OC[SiH3])cc1: 41
COc1ccc(N[C@@H]([SiH3])C(=O)O)cc1: 73
C[Si](C)(C)Oc1ccccc1[N+](=O)[O-]: 88
CCCO[SiH2]c1ccc([N+](=O)[O-])cc1: 199
CC[SiH2]OCc1ccc([N+](=O)[O-])cc1: 200
O=[N+]([O-])c1ccc([C@@H](CO)C[SiH3])cc1: 320
COC[SiH2]Cc1ccc([N+](=O)[O-])cc1: 339

**C6H15NO (±1.5 kJ/mol)**

CC(C)(C)[C@@](C)(N)O: 0
CCC[C@@](N)(O)CC: 8
CC(C)(C)C[C@@H](N)O: 16
CC(C)C[C@@H](O)CN: 30
CC(C)C[C@@H](N)CO: 37
CCC[C@@H](N)CCO: 48
C[C@@H](CCN)CCO: 54
COC[C@@H](C)CCN: 96

**C7H14BNO2 (±0.9 kJ/mol)**

OB(O)[C@@H]1CC[C@H]2NCC[C@H]21: 0
OB(O)[C@@H]1CC[C@@H]2NCC[C@@H]21: 0
OB(O)[C@@H]1CC[C@@H]2NCC[C@H]21: 43

**C12H20O2 (±3 kJ/mol)**

CC[C@@]12CCCC[C@@H](C(=O)OC)[C@@H]1C2: 0
C1COC[C@@]23OCCC[C@@H]2CC[C@H]3C1: 20

**C10H12BrNO (±2 kJ/mol)**

NC(=O)C[C@@H](Br)Cc1ccccc1: 0
CN(CBr)C(=O)Cc1ccccc1: 52
BrN1CCO[C@@H](c2ccccc2)C1: 203

**C19H19ClN2OS (±4 kJ/mol)**

Cl[C@@H]1CCc2cccc(NCCSc3nccc4occc34)c2C1: 0
C#Cc1ccc(O)c2c(/C(=C\[C@@H]3CC[C@H](Cl)S3)CCN)cncc12: 171

**C9H8ClF2NO (±1 kJ/mol)**

O/N=C(\Cc1ccc(Cl)cc1)C(F)F: 0
O/N=C(/Cc1ccc(Cl)cc1)C(F)F: 11

**C8H19BN2O4 (±3 kJ/mol)**

N[C@@H](CO)[C@@]1(CO)C[C@H](B(O)O)CCN1: 0
C[C@@H](O[C@](C)(N)OC1(C)CNC1)B(O)O: 80